**Calculated conformers of O=C(O)[C@@H]1O[C@H]2Cc3ccccc3[C@@H]2[C@@H]1F (gas phase, atoms numbered as in the SMILES, hydrogens last, machine-learned potential, ±0.4 kJ/mol)**

conformer  shape                                                                 relative energy (kJ/mol)
1          O1-C2-O3-H17 177°; O1-C2-C4-O5 -175°; hydrogen bond O3-H···O5 1.94 Å  0.00
2          O1-C2-O3-H17 3°; O1-C2-C4-O5 16°                                      2.65
3          O1-C2-O3-H17 -2°; O1-C2-C4-O5 -159°                                   3.77
4          O1-C2-O3-H17 179°; O1-C2-C4-O5 15°                                    29.11